## Conformers of CC(=O)O[C@H]1C(=O)NC(=O)[C@@H]1C=O, computed (isolated molecules, atoms numbered as in the SMILES, hydrogens last, machine-learned potential, ±0.4 kJ/mol)

conformer: shape, energy above the lowest (kJ/mol)
1: C1-C2-O4-C5 174°; C2-O4-C5-C6 -53°; C9-C11-C12-O13 -123°, 0.00
2: C1-C2-O4-C5 -177°; C2-O4-C5-C6 173°; C9-C11-C12-O13 -100°, 8.20
3: C1-C2-O4-C5 -179°; C2-O4-C5-C6 95°; C9-C11-C12-O13 -127°, 8.70